## Isomers (calculated, isolated molecules, 298.15 K)

### C4H10BBrN2O4S (±0.2 kcal/mol)

isomer                                     ΔH relative to the lowest isomer listed (kcal/mol)
NS(=O)(=O)[C@@H]1NC[C@@H](Br)[C@H]1B(O)O   0.0
NS(=O)(=O)[C@@H]1NC[C@H](Br)[C@H]1B(O)O    1.4
NS(=O)(=O)[C@@H]1NC[C@@H](Br)[C@@H]1B(O)O  1.7
NS(=O)(=O)[C@@H]1NC[C@H](Br)[C@@H]1B(O)O   7.5

### C12H16N2OS2 (±0.3 kcal/mol)

isomer                                          ΔH relative to the lowest isomer listed (kcal/mol)
C#C[C@@]12CS[C@@H](C)S[C@@H]1[C@H](C#N)OCCCN2   0.0
C#C[C@@]12CS[C@@H](C)S[C@@H]1[C@@H](C#N)OCCCN2  0.2
C#C[C@@]12CS[C@H](C)S[C@@H]1[C@@H](C#N)OCCCN2   0.9
C#C[C@@]12CS[C@@H](C)S[C@H]1[C@@H](C#N)OCCCN2   2.7

### C8H13F3S (±0.2 kcal/mol)

isomer                        ΔH relative to the lowest isomer listed (kcal/mol)
CS[C@@H]1CCCC[C@@H]1C(F)(F)F  0.0
CS[C@@H]1CCCC[C@H]1C(F)(F)F   0.7

### C9H12O5 (±0.2 kcal/mol)

isomer                      ΔH relative to the lowest isomer listed (kcal/mol)
COC(=O)CC(=O)/C=C/COC(C)=O  0.0
COC(=O)CC(=O)/C=C\COC(C)=O  2.4

### C10H14O2 (±0.2 kcal/mol)

isomer                   ΔH relative to the lowest isomer listed (kcal/mol)
CC(=O)CC(=O)/C=C/CC1CC1  0.0
CC(=O)CC(=O)/C=C\CC1CC1  2.8

### C8H11N3O5S (±0.7 kcal/mol)

isomer                                                ΔH relative to the lowest isomer listed (kcal/mol)
COc1ccnnc1S(=O)(=O)NC1OCCO1                           0.0
CS(=O)(=O)c1nnc(C(=O)COC[C@@H]2CO2)[nH]1              6.3
CS(=O)(=O)[C@@H](CC[N+](=O)[O-])Oc1ccncn1             10.0
C[C@@H]1[C@@H]([C@@H](O)c2cnon2)[C@]1(C=O)S(N)(=O)=O  14.5